Tautomers, computed (gas phase, 298.15 K, ±2 kJ/mol)

tautomer A: tautomer B, ΔH (A to B) (kJ/mol), ΔG (A to B) (kJ/mol)
C#Cc1cc(CN)nc(C(=C)O)c1: C#Cc1cc(CN)nc(C(C)=O)c1, -33.2, -36.2
C#Cc1cc(Cl)cc(C(=N)O)n1: C#Cc1cc(Cl)cc(C(N)=O)n1, -49.5, -51.8
C#CC1=CC(=S)CC(F)=N1: C#Cc1cc(S)cc(F)n1, -87.6, -86.4
C#Cc1cc(=S)cc(F)[nH]1: C#Cc1cc(S)cc(F)n1, -47.6, -48.6